Computed enthalpies of isomers (gas phase, 298.15 K, machine-learned potential, ±0.4 kcal/mol)

**C5H7NO3**

isomer,ΔH relative to the lowest isomer listed (kcal/mol)
CC#CN(OC)C(=O)O,56.5
C#CCN(OC)C(=O)O,53.2
C#CN(CCO)C(=O)O,16.1
C#CCN(CO)C(=O)O,9.0
C=CN(C(=O)O)[C@@H]1CO1,7.2
CC(=O)C(=O)C(=O)CN,0.0

**C14H15N5O2**

isomer,ΔH relative to the lowest isomer listed (kcal/mol)
C[C@@]1(/N=C\c2cccnc2)Cc2onnc2[C@@H](/C=N/O)C1,9.1
C[C@@]1(/N=C/c2cccnc2)Cc2onnc2[C@H](/C=N/O)C1,0.8
C[C@@]1(/N=C/c2cccnc2)Cc2onnc2[C@H](/C=N\O)C1,0.1
C[C@@]1(/N=C/c2cccnc2)Cc2onnc2[C@@H](/C=N\O)C1,0.0